Distorted molecules: calculated positions (Å) and forces (kJ/mol/Å, ±0.9); atoms in the order of the SMILES, hydrogens last

## C[S@](=O)[C@H](CO)CS(C)(=O)=O

Energy above the relaxed shape: 27.4 kJ/mol

atom,x (Å),y (Å),z (Å),Fx (kJ/mol/Å),Fy (kJ/mol/Å),Fz (kJ/mol/Å)
C1,1.055,2.940,0.240,-177.8,8.1,69.0
S2,-0.054,1.980,1.359,89.9,9.0,-89.0
O3,0.894,1.258,2.254,-7.7,-10.9,42.8
C4,-0.651,0.684,0.188,30.9,-30.6,207.3
C5,-1.411,-0.295,1.135,125.2,-104.9,-82.4
O6,-0.499,-1.157,1.856,-50.3,118.3,-14.5
C7,0.484,0.043,-0.554,-42.7,34.6,-168.2
S8,-0.102,-1.210,-1.734,217.0,-52.5,-25.0
C9,0.004,-2.764,-0.860,108.0,158.3,82.2
O10,-1.461,-0.949,-2.064,-78.5,24.8,-16.6
O11,0.919,-1.248,-2.770,-93.3,5.7,68.7
H12,0.462,3.247,-0.616,12.5,4.5,-22.4
H13,1.343,3.798,0.818,16.0,36.2,18.9
H14,1.895,2.347,0.006,78.2,-65.7,-32.6
H15,-1.372,1.179,-0.413,-51.3,31.3,-88.9
H16,-2.061,0.268,1.780,-35.2,14.3,43.4
H17,-1.985,-0.974,0.503,-23.4,23.3,14.6
H18,0.073,-0.530,2.337,1.2,-34.4,-2.7
H19,0.927,0.758,-1.278,-7.7,-35.6,46.7
H20,1.265,-0.409,0.035,7.4,-1.0,38.6
H21,1.080,-2.913,-0.634,-75.4,-0.9,-4.8
H22,-0.595,-2.675,0.043,10.0,-25.8,-3.3
H23,-0.345,-3.476,-1.545,-52.9,-106.4,-81.9

## C#CC[C@H](C=C)O/C=C\C(F)F

Energy above the relaxed shape: 126.4 kJ/mol

atom,x (Å),y (Å),z (Å),Fx (kJ/mol/Å),Fy (kJ/mol/Å),Fz (kJ/mol/Å)
C1,-1.206,-0.625,-3.430,-280.2,68.3,-234.8
C2,-0.336,-0.827,-2.695,502.1,-158.8,384.8
C3,0.829,-1.098,-1.812,-206.6,116.4,259.6
C4,1.004,0.143,-0.773,-218.4,-342.3,-15.6
C5,2.195,-0.054,0.026,282.6,-20.4,46.7
C6,2.286,-0.267,1.356,-19.6,-19.9,-210.4
O7,-0.219,0.072,0.060,151.0,-27.2,-124.2
C8,-0.426,1.208,0.706,-515.4,-178.0,352.6
C9,-1.467,1.335,1.642,96.5,-130.2,-227.7
C10,-2.396,0.145,1.873,102.8,111.9,321.1
F11,-3.704,0.451,1.878,10.0,31.7,-5.9
F12,-2.123,-0.345,3.253,-45.2,71.3,-205.8
H13,-1.963,-0.473,-4.101,-124.7,30.2,-100.6
H14,0.754,-2.004,-1.155,-57.5,71.2,-57.7
H15,1.718,-1.263,-2.309,170.8,9.6,-142.2
H16,0.981,1.026,-1.331,2.1,148.9,-74.5
H17,3.135,-0.091,-0.607,-99.9,28.7,84.3
H18,1.379,-0.418,1.865,-81.2,16.7,97.7
H19,3.214,-0.488,1.828,42.4,3.2,21.2
H20,0.149,1.999,0.529,241.9,289.8,-85.8
H21,-1.683,2.311,2.067,4.0,-39.8,7.3
H22,-2.257,-0.710,1.280,42.5,-81.3,-90.2

## C#CC/C=N\C(=O)CCCO

Energy above the relaxed shape: 43.7 kJ/mol

atom,x (Å),y (Å),z (Å),Fx (kJ/mol/Å),Fy (kJ/mol/Å),Fz (kJ/mol/Å)
C1,-0.567,3.037,1.807,88.9,-56.0,-101.3
C2,0.153,2.513,0.979,-139.4,87.5,174.1
C3,0.932,1.822,0.019,119.7,190.6,-292.0
C4,0.201,1.789,-1.357,37.7,152.8,180.3
N5,-0.099,0.764,-1.995,-53.5,85.4,-136.3
C6,0.238,-0.483,-1.689,90.5,-360.8,107.3
O7,1.360,-0.979,-1.852,-79.1,88.7,-10.4
C8,-0.900,-1.368,-1.123,22.2,138.4,22.5
C9,-1.002,-1.269,0.433,112.3,-93.2,-175.9
C10,0.114,-2.012,1.147,-57.1,49.9,-7.0
O11,1.370,-1.425,0.982,41.3,40.9,62.3
H12,-1.150,3.518,2.538,-25.1,19.1,26.9
H13,1.188,0.860,0.288,42.5,-202.7,83.6
H14,1.918,2.368,-0.164,-111.6,-52.0,23.0
H15,-0.133,2.774,-1.703,9.8,-33.3,-13.1
H16,-1.824,-0.965,-1.561,10.5,-52.9,8.2
H17,-0.694,-2.400,-1.385,-13.2,-3.4,-30.6
H18,-1.018,-0.259,0.720,-5.9,136.7,54.0
H19,-1.926,-1.711,0.677,-111.9,-49.1,50.7
H20,0.135,-3.040,0.837,-8.3,-64.1,-17.1
H21,-0.125,-1.976,2.196,14.4,-10.8,51.7
H22,1.652,-1.545,0.082,15.5,-11.7,-61.1